**Deprotonation enthalpies, calculated (gas phase, 298.15 K, ±0.02 eV)**

COCC(C#N)Cc1ccccc1:

| ion formed | atom | deprotonation enthalpy (eV) |
| --- | --- | --- |
| COC[C-](C#N)Cc1ccccc1 | C | 15.803 |

CC(CC=O)C1CC1:

| ion formed | atom | deprotonation enthalpy (eV) |
| --- | --- | --- |
| CC([CH-]C=O)C1CC1 | C | 15.719 |

COCC=CCC(C)=O:

| ion formed | atom | deprotonation enthalpy (eV) |
| --- | --- | --- |
| COCC=C[CH-]C(C)=O | C | 15.120 |
| [CH2-]C(=O)CC=CCOC | C | 15.710 |